## Geometry (calculated, gas phase, Å, at the energy minimum)

23
C9H10F3N
C -1.10 1.22 2.20
H 1.98 -0.82 -1.15
C -1.53 2.03 1.15
F -0.80 2.51 -2.31
H -2.11 2.92 1.34
H -1.35 1.48 3.22
H 1.26 -1.74 1.22
C 1.37 -1.68 -0.85
C -1.67 2.49 -1.30
F -1.90 3.76 -0.95
C -0.00 -0.28 0.65
H -0.17 0.29 -1.43
C -0.43 0.53 -0.41
H 2.71 -3.12 -1.72
C -1.19 1.67 -0.14
H 1.61 -3.79 -0.51
N 0.72 -1.44 0.43
H -0.03 -0.54 2.78
F -2.82 2.01 -1.79
H 3.00 -2.82 -0.01
C -0.35 0.08 1.96
C 2.22 -2.93 -0.76
H 0.60 -1.81 -1.61
SMILES: CCNc1cccc(C(F)(F)F)c1